# Geometry (calculated, gas phase, Å, at the energy minimum)

34
C11H11N7O4S
H -1.47 -0.84 3.14
N 4.31 -0.14 -1.19
H -3.20 -1.96 -1.81
C -1.96 -3.15 0.19
O -0.14 4.91 -0.97
N -0.12 -0.64 -1.49
N 2.77 3.30 -0.79
C -0.69 -2.93 -0.64
O -2.64 -1.90 0.18
H -0.40 0.22 4.10
C -2.50 -1.43 -1.16
C 0.07 0.01 -0.42
N 0.92 4.71 -0.41
H -1.04 -2.07 -2.61
H -1.76 -3.41 1.23
N -0.57 -0.14 0.81
C -0.97 0.13 3.18
O 1.57 5.50 0.25
H -1.74 0.90 3.15
C -0.05 0.31 2.01
H -1.42 -0.70 0.82
S 4.81 1.51 -1.25
C 1.05 1.13 -0.52
H -2.73 -0.37 -1.18
H 0.15 -2.66 -0.01
N 3.07 -0.28 -0.96
C 3.22 2.05 -0.93
H -2.60 -3.92 -0.25
O 1.05 0.81 2.09
C 1.49 3.34 -0.55
C -1.06 -1.75 -1.57
N 0.59 2.37 -0.41
H -0.41 -3.82 -1.20
C 2.41 0.92 -0.81
SMILES: CC(=O)N/C(=N\[C@H]1CCOC1)c1nc([N+](=O)[O-])nc2snnc12

32
C13H12N4O2S
C -1.22 0.68 -1.44
C 0.33 -2.49 -0.73
H 3.49 -1.93 2.29
C -2.33 4.24 -1.18
C -0.77 -3.07 -2.80
N 1.11 -1.15 1.11
S 0.21 -3.92 -1.69
H 0.52 -0.46 0.63
H -1.16 -3.56 -3.68
C -0.71 2.46 0.24
H 3.24 -0.85 3.70
N -1.03 -1.83 -2.52
N -0.52 -0.20 -0.82
C -1.36 2.04 -0.92
H -1.73 0.44 -2.37
H -2.66 2.61 -2.53
H -0.08 1.78 0.80
C 2.76 -1.48 2.96
C 1.10 -2.40 0.53
C -0.41 -1.48 -1.35
C -2.17 2.94 -1.63
N 1.73 -3.36 1.11
C -1.69 4.65 -0.02
H 2.13 -5.17 0.94
C 1.79 -0.62 2.19
H 2.23 -2.30 3.44
H -0.37 4.09 1.59
H -2.96 4.93 -1.73
O 1.64 -4.56 0.38
H -1.81 5.67 0.34
O 1.59 0.54 2.48
C -0.88 3.77 0.69
SMILES: CC(=O)N/C(=N/O)c1scnc1/N=C/c1ccccc1

32
C13H12N4O2S
O 1.98 -1.20 -2.87
S 2.54 1.33 -2.21
C -1.27 1.69 0.56
H -1.43 -1.87 3.46
C -1.25 -2.29 -0.69
H 3.32 3.47 -1.33
C -0.58 0.75 1.47
H -0.30 -2.07 -0.21
C 2.47 2.81 -1.37
H -1.04 -2.92 -1.55
C 0.80 0.75 1.68
H -1.91 -2.79 0.00
H -2.32 1.87 0.80
C -1.93 -1.02 -1.12
C -0.81 -1.14 2.96
H 1.02 -1.88 3.80
C 0.57 -1.15 3.15
C -1.38 -0.18 2.13
H 2.16 -2.02 -3.35
N -1.23 -0.15 -1.93
N 0.59 -1.22 -2.76
C 1.37 -0.20 2.52
C 0.90 1.01 -1.76
N 1.34 3.09 -0.78
H 2.43 -0.19 2.69
H 1.43 1.49 1.21
N -0.85 2.26 -0.50
H -1.69 0.75 -2.02
H -2.45 -0.18 1.96
O -3.06 -0.72 -0.77
C 0.15 -0.16 -2.18
C 0.45 2.07 -0.98
SMILES: CC(=O)N/C(=N/O)c1scnc1/N=C\c1ccccc1

32
C13H12N4O2S
H -4.22 -0.22 -0.19
H -5.33 1.67 0.95
C 2.64 -1.34 -0.86
C -3.64 0.62 0.15
H -0.44 1.74 0.21
C -1.50 1.73 0.39
C 0.08 -3.59 -2.65
C 2.91 0.10 1.16
C -2.25 0.63 -0.04
O 4.91 -1.08 -0.81
N -0.65 -2.67 -2.09
H -1.55 3.64 1.35
S 1.78 -3.46 -2.40
N 3.80 -1.73 -1.25
H -0.33 -4.39 -3.24
H 2.23 2.09 1.49
H -3.99 3.60 1.72
C 0.16 -1.79 -1.41
C 1.51 -2.06 -1.45
N -0.36 -0.67 -0.74
N 2.28 -0.29 0.02
C -4.26 1.69 0.79
C -2.13 2.79 1.02
H 1.08 0.85 2.02
H 4.73 -0.75 0.10
H 2.56 1.16 2.96
C 2.14 1.11 1.97
H 1.30 -0.05 -0.07
O 4.00 -0.31 1.51
C -1.64 -0.52 -0.70
H -2.30 -1.26 -1.15
C -3.51 2.77 1.23
SMILES: CC(=O)N/C(=N\O)c1scnc1/N=C/c1ccccc1